Computed geometry and vibrations (isolated molecules, Å, at the energy minimum)

**CC[C@]1(F)CCCC[C@H](B(O)O)NC1, C9H19BFNO2**

33
CC[C@]1(F)CCCC[C@H](B(O)O)NC1 C9H19BFNO2
C -0.03 1.51 0.60
H -0.38 -1.05 -2.11
H -0.25 -1.52 1.52
C -1.00 2.10 2.91
H -1.99 1.07 1.30
H 0.73 0.27 2.16
C 1.50 0.01 -1.90
C 0.64 0.23 1.08
H -0.72 1.19 3.43
H -1.89 2.49 3.40
H 1.04 -2.04 -2.35
C 0.74 1.35 -1.87
C -0.40 1.50 -0.87
H 1.45 2.16 -1.73
H -0.40 -5.01 -0.99
H -0.91 2.44 -1.08
O 0.24 -4.30 -0.91
C 0.63 -1.24 -1.72
H -1.70 2.77 1.00
N -0.11 -0.97 0.69
H 1.66 0.21 0.69
H -0.20 2.83 3.06
H 1.56 -2.09 -0.00
F 0.92 2.53 0.80
O -1.65 -3.16 -0.10
H 2.00 -0.05 -2.86
C -1.26 1.87 1.43
H -1.13 0.71 -1.01
H 2.30 0.00 -1.16
H 0.30 1.49 -2.86
H -1.91 -2.28 0.19
B -0.33 -3.16 -0.43
C 0.54 -1.84 -0.31

Vibrational wavenumbers, cm⁻¹: 45, 62, 68, 85, 150, 167, 190, 210, 228, 240, 251, 290, 315, 351, 376, 396, 431, 458, 473, 502, 560, 570, 595, 665, 684, 710, 764, 779, 800, 825, 854, 879, 895, 921, 980, 992, 1015, 1030, 1037, 1053, 1067, 1090, 1098, 1134, 1146, 1162, 1172, 1209, 1218, 1239, 1275, 1282, 1300, 1316, 1347, 1360, 1370, 1379, 1391, 1396, 1407, 1412, 1418, 1427, 1454, 1470, 1483, 1490, 1493, 1498, 1508, 1514, 1516, 1534, 2957, 3021, 3029, 3040, 3043, 3047, 3049, 3064, 3072, 3075, 3083, 3088, 3098, 3111, 3119, 3132, 3525, 3791, 3852
Zero-point energy: 763.6 kJ/mol
Entropy at 298.15 K (vibrations below 60 cm^-1 counted as 60): 501.6 J/(mol K)
Rotational constants (GHz): 1.051, 0.428, 0.345

**CC[C@]1(F)CCCC[C@@H](B(O)O)NC1, C9H19BFNO2**

33
CC[C@]1(F)CCCC[C@@H](B(O)O)NC1 C9H19BFNO2
O -2.30 -0.51 -3.43
H -0.86 -0.23 3.02
C 0.27 1.37 1.21
C 0.67 -0.06 1.54
N 0.45 -0.79 -0.85
C -0.61 -0.11 -1.59
H -0.81 1.39 1.07
H 1.38 3.00 0.38
C 0.07 2.36 -1.17
H -0.90 -1.26 0.72
F 2.07 -0.12 1.54
H 1.83 1.45 -0.29
C 0.53 -1.83 3.40
H -1.05 -2.73 -3.70
H -2.64 -1.07 -4.13
O -0.66 -2.22 -2.99
C 0.21 -0.41 2.95
H 0.68 -2.04 0.78
C 0.18 -1.10 0.54
H -1.44 0.12 -0.90
H 0.70 -1.64 -1.33
B -1.23 -1.00 -2.74
H 1.59 -2.05 3.25
H -0.06 -2.57 2.87
C 0.98 2.05 0.02
H -0.82 1.57 -2.94
C -0.12 1.23 -2.18
H 0.49 3.21 -1.72
H 0.70 0.30 3.62
H 0.46 1.95 2.11
H 0.32 -1.95 4.46
H 0.83 1.03 -2.69
H -0.91 2.68 -0.81

Vibrational wavenumbers, cm⁻¹: 34, 47, 78, 112, 122, 150, 176, 224, 232, 249, 258, 273, 308, 353, 380, 399, 432, 434, 440, 480, 483, 519, 556, 610, 641, 702, 760, 779, 809, 832, 856, 885, 910, 948, 949, 962, 989, 1022, 1028, 1050, 1059, 1084, 1108, 1120, 1142, 1168, 1186, 1199, 1215, 1235, 1280, 1282, 1303, 1332, 1346, 1354, 1377, 1387, 1388, 1391, 1395, 1402, 1408, 1418, 1431, 1475, 1478, 1480, 1489, 1495, 1498, 1513, 1518, 1537, 2944, 2978, 3007, 3024, 3025, 3038, 3044, 3046, 3057, 3071, 3074, 3082, 3091, 3111, 3119, 3127, 3576, 3869, 3873
Zero-point energy: 760.3 kJ/mol
Entropy at 298.15 K (vibrations below 60 cm^-1 counted as 60): 504.4 J/(mol K)
Rotational constants (GHz): 1.019, 0.420, 0.337

**C[C@H](CF)OC(=O)CN(C)C, C7H14FNO2**

25
C[C@H](CF)OC(=O)CN(C)C C7H14FNO2
H -0.33 0.69 2.81
H 0.30 2.73 1.32
F -0.15 -2.44 -3.26
H -1.65 0.12 -1.81
H 0.98 -0.46 3.14
H -2.21 -1.58 -0.11
H 1.71 -0.78 0.91
H -0.03 -0.46 -3.61
O 0.12 -0.64 -1.08
C -1.95 -1.90 -1.11
H -1.63 -1.21 -3.83
H 1.61 3.04 2.47
C 0.06 0.17 -0.00
C 1.33 2.48 1.58
C -0.74 -1.19 -3.21
H 1.03 1.15 3.85
C -1.11 -0.83 -1.79
O -0.94 0.74 0.35
H 2.14 0.59 -0.09
H -1.39 -2.83 -1.07
H 1.99 2.79 0.77
C 1.43 0.24 0.66
C 0.75 0.59 2.96
N 1.54 1.06 1.84
H -2.87 -2.06 -1.67

Vibrational wavenumbers, cm⁻¹: 25, 62, 82, 89, 134, 141, 206, 230, 234, 240, 266, 291, 368, 383, 410, 420, 490, 586, 633, 745, 830, 871, 912, 950, 974, 990, 1018, 1079, 1106, 1122, 1124, 1161, 1186, 1188, 1201, 1223, 1293, 1340, 1366, 1374, 1380, 1403, 1413, 1434, 1442, 1449, 1476, 1488, 1498, 1499, 1505, 1513, 1521, 1535, 1792, 2998, 3002, 3044, 3054, 3061, 3075, 3077, 3078, 3090, 3112, 3114, 3123, 3135, 3154
Zero-point energy: 561.1 kJ/mol
Entropy at 298.15 K (vibrations below 60 cm^-1 counted as 60): 468.9 J/(mol K)
Rotational constants (GHz): 2.571, 0.477, 0.459

**C#CC/C(C)=N\C, C6H9N**

16
C#CC/C(C)=N\C C6H9N
N 1.46 0.07 -0.46
C -0.68 -0.59 0.62
H -0.37 -2.05 -1.79
H -1.31 -1.45 0.46
H -1.13 -0.50 -2.12
H -2.78 2.48 0.90
C -2.19 1.60 0.82
H 0.55 -0.77 -2.63
H 2.78 1.21 0.66
C -1.51 0.61 0.74
H 2.17 -0.22 1.50
C 0.30 -0.46 -0.54
C -0.19 -0.98 -1.86
C 1.90 0.60 0.82
H 1.14 1.21 1.31
H -0.14 -0.75 1.56

Vibrational wavenumbers, cm⁻¹: 39, 87, 132, 181, 273, 287, 327, 376, 412, 544, 609, 647, 651, 804, 913, 959, 983, 1048, 1087, 1110, 1165, 1203, 1280, 1329, 1410, 1435, 1477, 1483, 1491, 1500, 1526, 1728, 2175, 3017, 3033, 3058, 3084, 3096, 3105, 3132, 3159, 3465
Zero-point energy: 351.8 kJ/mol
Entropy at 298.15 K (vibrations below 60 cm^-1 counted as 60): 375.9 J/(mol K)
Rotational constants (GHz): 3.382, 2.113, 1.516

**CC(=O)N[C@H](O)C(=O)OCBr, C5H8BrNO4**

19
CC(=O)N[C@H](O)C(=O)OCBr C5H8BrNO4
Br 2.61 -1.05 -3.69
H -1.07 1.01 -0.27
C 1.11 0.05 -0.85
O 2.26 -0.62 -0.97
H -3.32 1.08 2.31
C 0.30 -0.48 0.32
H 0.12 -1.54 0.18
O 0.76 0.95 -1.57
C -3.14 0.69 1.32
O 1.06 -0.27 1.48
H 3.04 0.86 -2.18
H -3.94 -0.00 1.07
H 4.10 -0.55 -1.77
O -1.59 -0.93 2.16
H -3.14 1.51 0.60
C -1.84 -0.07 1.32
C 3.10 -0.21 -2.01
H 0.53 -0.64 2.20
N -0.96 0.22 0.34

Vibrational wavenumbers, cm⁻¹: 29, 38, 44, 67, 102, 115, 131, 218, 257, 305, 360, 405, 446, 476, 534, 557, 622, 648, 668, 724, 792, 879, 974, 995, 1019, 1051, 1064, 1101, 1172, 1225, 1259, 1272, 1294, 1343, 1388, 1407, 1449, 1480, 1483, 1501, 1562, 1726, 1815, 3047, 3062, 3133, 3145, 3158, 3225, 3629, 3737
Zero-point energy: 371.6 kJ/mol
Entropy at 298.15 K (vibrations below 60 cm^-1 counted as 60): 475.3 J/(mol K)
Rotational constants (GHz): 2.202, 0.278, 0.264

**N#Cc1nc(S[C@H]2OOC[C@]2(OC(F)(F)F)[N+](=O)[O-])no1, C7H3F3N4O6S**

24
N#Cc1nc(S[C@H]2OOC[C@]2(OC(F)(F)F)[N+](=O)[O-])no1 C7H3F3N4O6S
O -0.47 0.13 0.97
C -2.63 0.21 -0.30
N 2.39 -2.29 0.79
O -0.98 1.72 -2.07
F 0.01 0.99 2.90
C -0.98 0.76 2.07
C 1.54 -1.71 -0.02
O -1.95 -1.32 -1.76
C 4.16 0.54 -0.37
H -0.07 -0.64 -2.00
N -0.57 1.54 -0.93
C 3.19 -0.47 -0.12
F -1.87 -0.01 2.68
O 3.52 -1.45 0.72
S -0.03 -2.38 -0.32
C -1.09 0.26 -0.26
N 2.00 -0.56 -0.62
F -1.58 1.91 1.78
C -0.73 -0.94 -1.19
H -3.10 0.37 0.66
O 0.21 2.23 -0.32
H -3.00 0.90 -1.05
O -2.90 -1.13 -0.66
N 4.95 1.36 -0.57

Vibrational wavenumbers, cm⁻¹: 21, 29, 33, 47, 65, 88, 112, 123, 140, 151, 170, 213, 224, 270, 276, 311, 358, 361, 404, 420, 435, 447, 468, 492, 531, 547, 616, 628, 643, 678, 690, 698, 744, 752, 809, 815, 840, 865, 915, 922, 973, 997, 1002, 1045, 1058, 1071, 1157, 1223, 1228, 1245, 1266, 1281, 1294, 1311, 1316, 1332, 1366, 1396, 1466, 1483, 1594, 1643, 2308, 3096, 3149, 3187
Zero-point energy: 340.0 kJ/mol
Entropy at 298.15 K (vibrations below 60 cm^-1 counted as 60): 579.8 J/(mol K)
Rotational constants (GHz): 0.400, 0.246, 0.226